# Calculated bonds broken and formed (gas phase, 298.15 K, bond dissociation enthalpies in kJ/mol, from a machine-learned potential, ±3 kJ/mol)

C=CCOC(=O)Cc1ccc(C)cc1 + C (methane) -> C=CC(C)OC(=O)Cc1ccc(C)cc1 + [H][H] (hydrogen); broken C-H in C=CCOC(=O)Cc1ccc(C)cc1 352, C-H in C (methane) 438; formed C-C in C=CC(C)OC(=O)Cc1ccc(C)cc1 315, H-H in [H][H] (hydrogen) 435; ΔH 790 - 750 = 40 kJ/mol

C=CCOC(=O)Cc1ccc(N)cc1 + Cl (hydrogen chloride) -> NCl + C=CCOC(=O)Cc1ccccc1; broken N-C in C=CCOC(=O)Cc1ccc(N)cc1 436, Cl-H in Cl (hydrogen chloride) 431; formed N-Cl in NCl 256, C-H in C=CCOC(=O)Cc1ccccc1 472; ΔH 867 - 728 = 139 kJ/mol

C=CCOC(=O)Cc1ccc([N+](=O)[O-])cc1 + N (ammonia) -> C=CN + COC(=O)Cc1ccc([N+](=O)[O-])cc1; broken C-C in C=CCOC(=O)Cc1ccc([N+](=O)[O-])cc1 419, N-H in N (ammonia) 449; formed C-N in C=CN 427, C-H in COC(=O)Cc1ccc([N+](=O)[O-])cc1 417; ΔH 868 - 844 = 24 kJ/mol

C=CCOC(=O)Cc1ccccc1 + S (hydrogen sulfide) -> O=C(S)Cc1ccccc1 + C=CCO (allyl alcohol); broken C-O in C=CCOC(=O)Cc1ccccc1 421, S-H in S (hydrogen sulfide) 380; formed C-S in O=C(S)Cc1ccccc1 312, O-H in C=CCO (allyl alcohol) 442; ΔH 801 - 754 = 47 kJ/mol

C=CC(C#N)OC=N + C (methane) -> CC#N (acetonitrile) + C=CCOC=N; broken C-C in C=CC(C#N)OC=N 415, C-H in C (methane) 438; formed C-C in CC#N (acetonitrile) 512, C-H in C=CCOC=N 349; ΔH 853 - 861 = -8 kJ/mol